A distorted molecule, computed positions (Å) and forces (kJ/mol/Å, ±0.9). Atoms in the order of the SMILES, hydrogens last

C=CC/C=C\C=C\CC#N:

Energy above the relaxed shape: 28.4 kJ/mol

atom,x (Å),y (Å),z (Å),Fx (kJ/mol/Å),Fy (kJ/mol/Å),Fz (kJ/mol/Å)
C1,-1.600,1.755,-3.323,-110.1,-107.5,-231.7
C2,-0.977,1.432,-2.233,123.0,-43.1,238.5
C3,-0.758,0.030,-1.723,-149.2,-74.3,-20.8
C4,-1.614,-0.253,-0.459,259.3,18.8,-15.1
C5,-1.116,-0.489,0.785,-34.2,30.8,-200.4
C6,0.282,-0.583,1.128,-39.1,20.3,-31.0
C7,0.646,-0.825,2.380,202.5,27.4,-43.9
C8,2.084,-0.884,2.845,63.4,68.0,-30.0
C9,3.087,-0.653,1.771,-157.3,-19.9,131.2
N10,3.826,-0.419,0.930,92.9,19.7,-100.0
H11,-1.743,2.768,-3.611,-10.8,56.6,-22.2
H12,-1.962,0.953,-4.023,25.9,92.9,73.8
H13,-0.586,2.204,-1.565,-17.9,-5.6,-21.5
H14,-1.068,-0.679,-2.527,8.2,38.6,51.4
H15,0.281,-0.173,-1.555,52.9,6.6,24.1
H16,-2.650,-0.211,-0.613,-126.9,7.4,-8.4
H17,-1.844,-0.612,1.540,-46.0,-22.5,91.4
H18,1.016,-0.417,0.351,6.4,-9.4,7.6
H19,-0.064,-0.922,3.135,-109.4,-26.3,108.9
H20,2.301,-0.120,3.620,-28.3,-40.0,-30.8
H21,2.327,-1.842,3.275,-5.3,-38.7,29.1